Heats of reaction (computed, isolated molecules, 298.15 K, ±4 kJ/mol)

| reaction | type | reaction enthalpy (kJ/mol) | ΔG (kJ/mol) |
| --- | --- | --- | --- |
| C#CC1(N(C)C(=O)N(C=O)c2cc(NO)on2)CS1 + O = C#CC1(N(C)C(=O)O)CS1 + O=CNc1cc(NO)on1 | hydrolysis of the C(=O)-N bond | -36 | -51 |
| C#CC1(N(C)C(=O)N(C=O)c2cc(NO)on2)CS1 + C = C#C + CN(C(=O)N(C=O)c1cc(NO)on1)C1(C)CS1 | exchange of groups with methane | 0 | 0 |